Computed conformers (isolated molecules, atoms numbered as in the SMILES, hydrogens last, ±0.004 eV):

CC(C)/C=C(\c1ccc(C#N)cc1)C1CC1

conformer: shape, energy above the lowest (eV)
- 1: C1-C2-C4-C5 116°; C4-C5-C6-C7 -59°; C4-C5-C14-C15 29°, 0.000
- 2: C1-C2-C4-C5 120°; C4-C5-C6-C7 87°; C4-C5-C14-C15 37°, 0.064

O=C(Oc1cnc[nH]1)n1ccc(C(F)(F)F)n1

- 1: O1-C2-O3-C4 -1°; C2-O3-C4-C5 -179°; O1-C2-N9-C10 0°; C11-C12-C13-F14 -1°; hydrogen bond N8-H···O1 2.08 Å, 0.000
- 2: O1-C2-O3-C4 0°; C2-O3-C4-C5 -1°; O1-C2-N9-C10 1°; C11-C12-C13-F14 29°, 0.006
- 3: O1-C2-O3-C4 1°; C2-O3-C4-C5 -1°; O1-C2-N9-C10 0°; C11-C12-C13-F14 3°, 0.008
- 4: O1-C2-O3-C4 0°; C2-O3-C4-C5 179°; O1-C2-N9-C10 -180°; C11-C12-C13-F14 120°; hydrogen bond N8-H···O1 2.08 Å, 0.044

COC(=O)CC(=O)Cl

- 1: C1-O2-C3-O4 3°; O2-C3-C5-C6 80°; C3-C5-C6-O7 0°, 0.000
- 2: C1-O2-C3-O4 -2°; O2-C3-C5-C6 -42°; C3-C5-C6-O7 120°, 0.004
- 3: C1-O2-C3-O4 1°; O2-C3-C5-C6 -161°; C3-C5-C6-O7 -112°, 0.017

CC[C@@H]1C[C@@H](/C=N/O)[C@H]1Cl

- 1: C1-C2-C3-C4 -68°; C4-C5-C6-N7 -9°; C6-N7-O8-H21 -179°, 0.000
- 2: C1-C2-C3-C4 172°; C4-C5-C6-N7 -10°; C6-N7-O8-H21 -180°, 0.004
- 3: C1-C2-C3-C4 -68°; C4-C5-C6-N7 -130°; C6-N7-O8-H21 179°, 0.017
- 4: C1-C2-C3-C4 53°; C4-C5-C6-N7 -130°; C6-N7-O8-H21 179°, 0.063
- 5: C1-C2-C3-C4 -76°; C4-C5-C6-N7 -127°; C6-N7-O8-H21 180°, 0.069

CC[C@@H]1C[C@@H](/C=N\O)[C@@H]1Cl

- 1: C1-C2-C3-C4 -175°; C4-C5-C6-N7 -66°; C6-N7-O8-H21 -180°, 0.000
- 2: C1-C2-C3-C4 -75°; C4-C5-C6-N7 54°; C6-N7-O8-H21 180°, 0.010
- 3: C1-C2-C3-C4 44°; C4-C5-C6-N7 -66°; C6-N7-O8-H21 -180°, 0.032
- 4: C1-C2-C3-C4 -68°; C4-C5-C6-N7 171°; C6-N7-O8-H21 179°, 0.034
- 5: C1-C2-C3-C4 -175°; C4-C5-C6-N7 53°; C6-N7-O8-H21 -180°, 0.040

CC[C@@H]1C[C@@H](/C=N\O)[C@H]1Cl

- 1: C1-C2-C3-C4 -69°; C4-C5-C6-N7 -78°; C6-N7-O8-H21 -178°, 0.000
- 2: C1-C2-C3-C4 174°; C4-C5-C6-N7 -78°; C6-N7-O8-H21 -178°, 0.005
- 3: C1-C2-C3-C4 -69°; C4-C5-C6-N7 -161°; C6-N7-O8-H21 -180°, 0.038
- 4: C1-C2-C3-C4 173°; C4-C5-C6-N7 -161°; C6-N7-O8-H21 -180°, 0.040
- 5: C1-C2-C3-C4 55°; C4-C5-C6-N7 -78°; C6-N7-O8-H21 -178°, 0.044